**Tautomeric equilibria, calculated (gas phase, 298.15 K, from a machine-learned potential, ±1.7 kJ/mol)**

tautomer A: tautomer B; ΔH (A to B) (kJ/mol); ΔG (A to B) (kJ/mol); B at equilibrium (%)
- OC(O)=CCC(F)Cl: O=C(O)CCC(F)Cl; -105; -103; >99
- N#CCC(CF)=NO: N#CCC(CF)N=O; 72; 70; <1
- N=C(S)C(O)OC=CO: NC(S)C(=O)OCC=O; -84; -88; >99
- NC(S)C(=O)OC=CO: NC(S)C(=O)OCC=O; -26; -26; >99
- NC(=S)C(O)OC=CO: NC(S)C(=O)OCC=O; -54; -58; >99
- NC(S)=C(O)OC=CO: NC(S)C(=O)OCC=O; -121; -120; >99
- CC(C)(Cl)C=CO: CC(C)(Cl)CC=O; -37; -37; >99
- C=Cc1cnc(=S)[nH]c1: C=Cc1cnc(S)nc1; -28; -29; >99
- CC=C1C=NC(=S)N=C1: C=Cc1cnc(S)nc1; -90; -90; >99
- CSc1nc(=S)cc[nH]1: CSc1nccc(S)n1; -40; -39; >99
- CSc1nccc(=S)[nH]1: CSc1nccc(S)n1; -3; -3; 80
- C=C(O)NC(O)C(C)O: CC(=O)NC(O)C(C)O; -105; -108; >99
- CC(O)=NC(O)C(C)O: CC(=O)NC(O)C(C)O; -49; -52; >99
- CCC=C(O)S: CCCC(=O)S; -73; -71; >99
- CCCC(O)=S: CCCC(=O)S; -19; -20; >99